## Geometry and vibrations (calculated, isolated molecules, Å, at the energy minimum)

### C=C(C)[C@H]1O[C@@H]1c1ccncc1, C10H11NO

23
C10H11NO
C -1.359 0.295 2.043
C -0.634 1.315 2.867
H -1.312 1.816 3.553
H 0.113 1.587 -2.307
C 1.297 -1.419 -1.329
H 3.032 -2.311 -2.225
H -1.475 0.490 -0.701
N 2.654 -0.482 -3.081
O -1.139 -1.387 0.217
H 2.078 1.355 -3.798
C -0.518 -0.414 1.047
C 2.369 -1.456 -2.211
C -0.680 -0.187 -0.404
H 0.161 0.847 3.450
H -0.164 2.068 2.232
C 1.840 0.576 -3.086
H -3.268 0.553 2.884
C -2.658 0.024 2.166
H 1.103 -2.244 -0.658
C 0.740 0.708 -2.247
H 0.481 -0.690 1.376
C 0.461 -0.308 -1.340
H -3.123 -0.735 1.554

Frequencies (harmonic, cm-1): 42, 63, 75, 124, 176, 206, 238, 306, 367, 385, 409, 499, 530, 565, 623, 675, 732, 755, 817, 842, 884, 890, 911, 931, 936, 982, 995, 1006, 1008, 1023, 1070, 1087, 1102, 1122, 1132, 1223, 1241, 1253, 1279, 1281, 1349, 1382, 1414, 1440, 1442, 1478, 1490, 1501, 1534, 1613, 1651, 1707, 3031, 3090, 3108, 3136, 3137, 3154, 3173, 3176, 3191, 3206, 3249
Zero-point energy: 117.8 kcal/mol
Entropy at 298.15 K (vibrations below 60 cm^-1 counted as 60): 433.9 J/(mol K)
Rotational constants (GHz): 2.519, 0.461, 0.441

### CS[C@H]1CNC[C@H]2[C@H]1OC[C@@H]2[Si](C)(C)C, C11H23NOSSi

38
C11H23NOSSi
C -0.744 -0.026 0.933
H 2.759 -1.285 -1.035
S 0.936 -0.479 -3.234
H -2.525 2.484 2.017
H -1.898 1.346 -0.358
H -2.852 0.017 0.318
Si -0.265 1.446 2.001
H -0.870 -0.936 -4.755
H -1.305 0.330 -3.579
C -1.817 2.146 2.775
H -0.377 -2.422 -2.855
H 1.498 2.384 0.521
H 0.477 0.106 3.955
C 0.905 0.912 3.357
H 1.115 1.746 4.029
H 0.992 -2.339 1.038
H 0.761 3.642 1.509
H 0.793 0.250 -0.558
H 2.110 -0.989 1.181
C -1.872 0.291 -0.074
H -1.078 -0.842 1.586
C -0.534 -1.331 -0.997
C -0.518 -0.060 -4.215
H -0.205 0.695 -4.933
N 2.216 -2.032 -0.618
C 0.552 2.741 0.930
C 1.431 -1.495 0.496
O -1.611 -0.457 -1.277
C 0.248 -1.804 -2.206
H 2.046 -2.985 -2.457
H 1.859 0.562 2.960
H 0.956 -3.565 -1.202
C 1.397 -2.667 -1.643
C 0.331 -0.577 -0.008
H -1.584 3.000 3.414
H -2.320 1.399 3.392
H -0.083 3.028 0.091
H -0.920 -2.236 -0.498

Frequencies (harmonic, cm-1): 17, 43, 68, 85, 103, 117, 143, 153, 155, 162, 170, 178, 182, 202, 212, 222, 238, 254, 314, 358, 379, 390, 465, 512, 561, 616, 635, 671, 675, 700, 701, 732, 742, 758, 765, 778, 811, 859, 861, 883, 887, 915, 927, 959, 980, 985, 993, 1007, 1023, 1083, 1103, 1115, 1139, 1150, 1172, 1184, 1228, 1237, 1250, 1278, 1288, 1289, 1291, 1297, 1327, 1336, 1349, 1356, 1366, 1383, 1390, 1407, 1414, 1458, 1459, 1460, 1470, 1471, 1472, 1476, 1482, 1494, 1499, 1503, 1526, 2919, 2998, 3015, 3024, 3026, 3026, 3028, 3028, 3032, 3047, 3051, 3073, 3093, 3106, 3107, 3107, 3108, 3109, 3110, 3114, 3138, 3167, 3514
Zero-point energy: 206.8 kcal/mol
Entropy at 298.15 K (vibrations below 60 cm^-1 counted as 60): 578.9 J/(mol K)
Rotational constants (GHz): 0.791, 0.307, 0.270